**Computed tautomeric equilibria (gas phase, 298.15 K, ±0.5 kcal/mol)**

tautomer A: tautomer B; ΔH (A to B) (kcal/mol); ΔG (A to B) (kcal/mol)
CC(O)=NC1OC1CC#N: CC(=O)NC1OC1CC#N; -7.8; -9.2
C=C(O)NC1OC1CC#N: CC(=O)NC1OC1CC#N; -23.2; -24.2
C=C(O)NC1OC1c1ccc(C)cc1: CC(=O)NC1OC1c1ccc(C)cc1; -23.0; -23.9
CC(O)=NC1OC1c1ccc(C)cc1: CC(=O)NC1OC1c1ccc(C)cc1; -8.5; -9.4